# Computed isomers (isolated molecules, 298.15 K)

## C5H7FO (±0.007 eV)

isomer                ΔH relative to the lowest isomer listed (eV)
O=C[C@@H]1C[C@H]1CF   0.000
O=C[C@@H]1C[C@@H]1CF  0.029

## C5H10O2S (±0.016 eV)

isomer                     ΔH relative to the lowest isomer listed (eV)
OCC[C@@H]1CSCO1            0.000
CCO[C@@H]1OCCS1            0.089
C[C@@H]1C[C@H]1S(C)(=O)=O  0.423
CO[C@@H]1SC[C@H]1OC        0.996